Conformers (calculated, isolated molecules, atoms numbered as in the SMILES, hydrogens last, from a machine-learned potential, ±0.4 kJ/mol)

**C=C(C)/C=C\C=C/c1ccc(F)cc1**

conformer	shape	ΔE (kJ/mol)
1	C1-C2-C4-C5 179°; C4-C5-C6-C7 -170°; C6-C7-C8-C9 39°	0.0
2	C1-C2-C4-C5 -50°; C4-C5-C6-C7 178°; C6-C7-C8-C9 45°	4.3
3	C1-C2-C4-C5 166°; C4-C5-C6-C7 -60°; C6-C7-C8-C9 -23°	13.6
4	C1-C2-C4-C5 -52°; C4-C5-C6-C7 -55°; C6-C7-C8-C9 -50°	16.2

**CCOc1c(F)nc(CO)nc1NN**

conformer	shape	ΔE (kJ/mol)
1	C1-C2-O3-C4 -177°; C2-O3-C4-C5 -69°; N7-C8-C9-O10 -3°; C8-C9-O10-H22 3°; N11-C12-N13-N14 -11°; hydrogen bond O10-H···N7 2.03 Å	0.0
2	C1-C2-O3-C4 162°; C2-O3-C4-C5 48°; N7-C8-C9-O10 -2°; C8-C9-O10-H22 2°; N11-C12-N13-N14 10°; hydrogen bond O10-H···N7 2.02 Å	0.7
3	C1-C2-O3-C4 -68°; C2-O3-C4-C5 -66°; N7-C8-C9-O10 1°; C8-C9-O10-H22 -1°; N11-C12-N13-N14 -12°; hydrogen bond O10-H···N7 2.02 Å	0.7
4	C1-C2-O3-C4 -161°; C2-O3-C4-C5 -44°; N7-C8-C9-O10 -178°; C8-C9-O10-H22 -2°; N11-C12-N13-N14 -11°; hydrogen bond O10-H···N11 2.01 Å	2.8